Molecules in contact (computed, isolated molecules, best geometry found, against the relaxed molecules far apart, ±0.1 kcal/mol)

pair: energy gained on contact (kcal/mol)
- C=CC=C=O with O=c1cc[nH]c(=O)[nH]1: 6.5
- S with Nc1ccccc1: 4.2
- O=C1C[C@@H](Br)N1 with CC(N)=O: 14.7
- N=CC(=O)O with NC=O: 12.9
- [C-]#[N+]CCC=C with c1ccsc1: 5.0
- C=COCC#N with ClC(Cl)Cl: 4.7

21
C=CC=C=O and O=c1cc[nH]c(=O)[nH]1, energy gained on contact 6.5 kcal/mol
C -0.76 0.25 3.03
C 0.36 -0.31 2.54
C 0.50 -1.73 2.25
C 1.57 -2.23 1.66
O 2.50 -2.70 1.15
H -0.80 1.31 3.24
H -1.64 -0.34 3.25
H 1.22 0.31 2.33
H -0.28 -2.44 2.50
O 0.20 0.95 -4.43
C -0.04 0.83 -3.25
C -1.35 1.00 -2.63
C -1.48 0.83 -1.30
N -0.41 0.50 -0.50
C 0.86 0.32 -0.98
O 1.81 0.04 -0.27
N 0.97 0.49 -2.34
H -2.19 1.25 -3.25
H -2.42 0.94 -0.78
H -0.53 0.38 0.50
H 1.89 0.37 -2.73

17
S and Nc1ccccc1, energy gained on contact 4.2 kcal/mol
S 3.20 -0.58 -0.20
H 2.52 0.44 -0.76
H 2.10 -1.05 0.39
N 0.52 1.68 -1.25
C -0.15 0.72 -0.47
C -0.27 0.90 0.90
C -0.85 -0.09 1.69
C -1.32 -1.27 1.12
C -1.20 -1.44 -0.26
C -0.62 -0.46 -1.05
H 0.26 1.66 -2.23
H 0.47 2.61 -0.89
H 0.11 1.81 1.36
H -0.93 0.06 2.76
H -1.77 -2.03 1.73
H -1.56 -2.35 -0.72
H -0.52 -0.61 -2.12

19
O=C1C[C@@H](Br)N1 and CC(N)=O, energy gained on contact 14.7 kcal/mol
O -0.92 0.96 -1.66
C -1.25 1.34 -0.56
C -2.20 2.40 0.01
C -1.70 1.89 1.38
Br -3.08 1.08 2.50
N -0.86 0.96 0.69
H -1.92 3.42 -0.23
H -3.25 2.23 -0.18
H -1.19 2.59 2.03
H -0.19 0.24 0.97
C 2.56 -2.63 -0.14
C 1.51 -1.55 -0.19
N 1.09 -1.17 -1.42
O 1.08 -1.04 0.84
H 3.44 -2.22 0.34
H 2.18 -3.43 0.49
H 2.82 -3.02 -1.11
H 1.47 -1.62 -2.23
H 0.39 -0.44 -1.53